Computed geometry (gas phase, Å, at the energy minimum)

18
C6H11N
C 0.3032 1.0133 0.1104
H 1.1628 1.5959 0.4122
C -1.1206 -0.8063 -0.2988
H -1.5282 2.0304 0.5776
H -1.6712 -1.1562 0.5801
H 2.4402 -0.1167 1.7499
H -1.5969 0.4365 -1.9932
H -0.8897 2.4610 -0.9977
C -1.0074 1.6330 -0.2985
H 1.5158 -1.9643 -0.3164
H -2.8411 0.4940 -0.7515
H -1.0755 -1.6440 -0.9969
C 0.2478 -0.3214 0.1152
N 2.5894 -0.7303 0.9594
C -1.7665 0.4451 -0.9166
C 1.3188 -1.2875 0.5192
H 0.9311 -1.9237 1.3198
H 2.9878 -0.1589 0.2258
SMILES: NCC1=CCCC1